**Calculated tautomeric equilibria (isolated molecules, 298.15 K, ±1.5 kJ/mol)**

tautomer A: tautomer B, ΔH (A to B) (kJ/mol), ΔG (A to B) (kJ/mol)
- CNC(O)=CC1CO1: CNC(=O)CC1CO1, -82.7, -88.4
- CN=C(O)CC1CO1: CNC(=O)CC1CO1, -57.6, -60.4